Computed tautomeric equilibria (gas phase, 298.15 K, ±0.016 eV):

tautomer A: tautomer B, ΔH (A to B) (eV), ΔG (A to B) (eV)
N#CCOC(=O)C(N)S: N#CCOC(O)=C(N)S, 0.995, 0.955
N#CCOC(=O)C(N)S: N#CCOC(O)C(N)=S, 0.193, 0.217
N#CCOC(=O)C(N)S: N#CCOC(O)C(=N)S, 0.589, 0.597
NC(Br)C(=O)OCF: N=C(Br)C(O)OCF, 0.765, 0.775
NC(Br)C(=O)OCF: NC(Br)=C(O)OCF, 1.063, 1.076
NC(Br)C(=O)OCO: NC(Br)=C(O)OCO, 1.223, 1.238
NC(Br)C(=O)OCO: N=C(Br)C(O)OCO, 0.987, 0.976
NC(Br)C(=O)OCS: N=C(Br)C(O)OCS, 0.860, 0.859
NC(Br)C(=O)OCS: NC(Br)=C(O)OCS, 1.117, 1.115